Electron affinities of radicals, calculated (isolated molecules, 298.15 K, ±1.9 kJ/mol)

radical: anion | electron affinity (kJ/mol)
- [C]#CCCC(O)OC: [C-]#CCCC(O)OC | 319
- C#CCCC([O])OC: C#CCCC([O-])OC | 249